## Calculated proton affinities (gas phase, 298.15 K, machine-learned potential, ±1.9 kJ/mol)

### OCN1CCC(Br)C1

{"ion_formed": "OC[NH+]1CCC(Br)C1", "atom": "N", "proton_affinity_kj_per_mol": 943}

### NC(O)CC1CO1

{"ion_formed": "[NH3+]C(O)CC1CO1", "atom": "N", "proton_affinity_kj_per_mol": 926}

### C#Cc1ccc(N)nn1

{"ion_formed": "C#Cc1ccc(N)n[nH+]1", "atom": "N", "proton_affinity_kj_per_mol": 951}
{"ion_formed": "C#Cc1ccc(N)[nH+]n1", "atom": "N", "proton_affinity_kj_per_mol": 939}
{"ion_formed": "C#Cc1ccc([NH3+])nn1", "atom": "N", "proton_affinity_kj_per_mol": 836}

### CSCSCCCO

{"ion_formed": "CSCSCCC[OH2+]", "atom": "O", "proton_affinity_kj_per_mol": 870}
{"ion_formed": "CSC[SH+]CCCO", "atom": "S", "proton_affinity_kj_per_mol": 868}
{"ion_formed": "C[SH+]CSCCCO", "atom": "S", "proton_affinity_kj_per_mol": 863}